A relaxed molecule, computed positions (bohr). Atoms in no particular order

atom  x (bohr)  y (bohr)  z (bohr)
H1    3.004     -1.422    4.514
H2    -0.485    -3.850    -6.212
C3    1.566     3.848     1.227
H4    -1.382    1.771     -2.217
H5    0.688     -2.454    1.209
C6    -1.027    -0.098    -1.475
H7    4.511     1.552     4.726
O8    -5.343    -1.893    -2.993
H9    2.997     4.928     2.225
H10   1.815     4.141     -0.794
O11   -1.856    -5.147    -1.733
N12   1.868     1.204     1.825
P13   -2.456    -2.710    -2.897
C14   0.487     -0.528    0.539
C15   2.722     0.605     4.354
O16   -1.817    -2.668    -5.860
H17   1.354     1.194     5.789
H18   -6.342    -3.030    -3.995
H19   -0.304    4.554     1.766

Bonds of each atom but hydrogen, with their lengths:
C3: H9 2.052, H10 2.057, N12 2.728, H19 2.070
C6: H4 2.042, P13 3.299, C14 2.556
O8: P13 3.002, H18 1.815
O11: P13 2.767
N12: C3 2.728, C14 2.561, C15 2.736
P13: C6 3.299, O8 3.002, O11 2.767, O16 3.031
C14: H5 2.049, C6 2.556, N12 2.561
C15: H1 2.053, H7 2.058, N12 2.736, H17 2.068
O16: H2 1.815, P13 3.031

Double bonds: C6=C14, O11=P13

SMILES: CN(C)/C=C/P(=O)(O)O

Atoms in the order of the SMILES: C15, N12, C3, C14, C6, P13, O11, O16, O8